Electron affinities of radicals (computed, gas phase, 298.15 K, machine-learned potential, ±0.02 eV):

radical	anion	electron affinity (eV)
[CH2]C(=O)Oc1cc(C(C)C)[nH]n1	[CH2-]C(=O)Oc1cc(C(C)C)[nH]n1	2.022
CC(=O)OC1=N[N]C(C(C)C)=C1	CC(=O)Oc1cc(C(C)C)[n-]n1	3.051
COC(C)=NCC[O]	COC(C)=NCC[O-]	2.086